## Conformers (computed, gas phase, atoms numbered as in the SMILES, hydrogens last, from a machine-learned potential, ±0.1 kcal/mol)

### Cc1ccc(/C=C/[C@H]2C[C@@H]2C(F)F)cc1

conformer,shape,ΔE (kcal/mol)
1,C4-C5-C6-C7 8°; C6-C7-C8-C9 147°; C9-C10-C11-F12 -35°,0.00
2,C4-C5-C6-C7 -162°; C6-C7-C8-C9 26°; C9-C10-C11-F12 87°,1.09
3,C4-C5-C6-C7 -11°; C6-C7-C8-C9 -90°; C9-C10-C11-F12 -34°,1.18

### Cc1ccc(/C=C\[C@H]2C[C@@H]2C(F)F)cc1

conformer,shape,ΔE (kcal/mol)
1,C4-C5-C6-C7 -141°; C6-C7-C8-C9 164°; C9-C10-C11-F12 -152°,0.00
2,C4-C5-C6-C7 39°; C6-C7-C8-C9 165°; C9-C10-C11-F12 -33°,0.01
3,C4-C5-C6-C7 -40°; C6-C7-C8-C9 -117°; C9-C10-C11-F12 80°,0.84
4,C4-C5-C6-C7 -33°; C6-C7-C8-C9 -114°; C9-C10-C11-F12 -156°,1.74
5,C4-C5-C6-C7 -42°; C6-C7-C8-C9 -106°; C9-C10-C11-F12 -34°,1.80

### CSCC(C)(C)[C@H]1Oc2nnsc2[C@@H](C(C)=O)C[C@H]1NO

conformer,shape,ΔE (kcal/mol)
1,C1-S2-C3-C4 -143°; S2-C3-C4-C5 -179°; C3-C4-C7-O8 51°; C13-C14-C15-C16 -9°; C18-C19-N20-O21 -82°; hydrogen bond O21-H···O17 1.94 Å,0.00
2,C1-S2-C3-C4 -87°; S2-C3-C4-C5 55°; C3-C4-C7-O8 -35°; C13-C14-C15-C16 -1°; C18-C19-N20-O21 -75°; hydrogen bond O21-H···O17 1.94 Å,3.76
3,C1-S2-C3-C4 -97°; S2-C3-C4-C5 63°; C3-C4-C7-O8 -170°; C13-C14-C15-C16 -165°; C18-C19-N20-O21 -50°,5.95
4,C1-S2-C3-C4 91°; S2-C3-C4-C5 -61°; C3-C4-C7-O8 63°; C13-C14-C15-C16 71°; C18-C19-N20-O21 52°,7.31
5,C1-S2-C3-C4 95°; S2-C3-C4-C5 -58°; C3-C4-C7-O8 -172°; C13-C14-C15-C16 73°; C18-C19-N20-O21 -51°,8.34

### CSCC(C)(C)[C@H]1Oc2nnsc2[C@@H](C(C)=O)C[C@@H]1NO

conformer,shape,ΔE (kcal/mol)
1,C1-S2-C3-C4 -101°; S2-C3-C4-C5 -59°; C3-C4-C7-O8 51°; C13-C14-C15-C16 177°; C18-C19-N20-O21 77°,0.00
2,C1-S2-C3-C4 94°; S2-C3-C4-C5 -179°; C3-C4-C7-O8 62°; C13-C14-C15-C16 39°; C18-C19-N20-O21 -61°,1.73
3,C1-S2-C3-C4 -96°; S2-C3-C4-C5 -64°; C3-C4-C7-O8 169°; C13-C14-C15-C16 38°; C18-C19-N20-O21 173°,2.93
4,C1-S2-C3-C4 96°; S2-C3-C4-C5 49°; C3-C4-C7-O8 171°; C13-C14-C15-C16 38°; C18-C19-N20-O21 73°,3.10
5,C1-S2-C3-C4 96°; S2-C3-C4-C5 -60°; C3-C4-C7-O8 51°; C13-C14-C15-C16 -153°; C18-C19-N20-O21 -68°,3.35

### c1ncnc(S[C@H]2C[C@H]3CC[C@H]4CCCN[C@H]4CC[C@@H]3N2)n1

conformer,shape,ΔE (kcal/mol)
1,N4-C5-S6-C7 -3°; C5-S6-C7-C8 173°; C11 on C12 axial; C18 on C17 equatorial,0.00
2,N4-C5-S6-C7 -178°; C5-S6-C7-C8 71°; C11 on C12 axial; C18 on C17 equatorial,0.83
3,N4-C5-S6-C7 -2°; C5-S6-C7-C8 172°; C11 on C12 axial; C18 on C17 equatorial,1.14
4,N4-C5-S6-C7 -178°; C5-S6-C7-C8 72°; C11 on C12 axial; C18 on C17 equatorial,1.95

### c1ncnc(S[C@H]2C[C@@H]3CC[C@H]4CCCN[C@H]4CC[C@@H]3N2)n1

conformer,shape,ΔE (kcal/mol)
1,N4-C5-S6-C7 3°; C5-S6-C7-C8 179°; C11 on C12 axial; C18 on C17 equatorial,0.00
2,N4-C5-S6-C7 178°; C5-S6-C7-C8 80°; C11 on C12 axial; C18 on C17 equatorial,2.01
3,N4-C5-S6-C7 -5°; C5-S6-C7-C8 -63°; C11 on C12 axial; C18 on C17 equatorial,4.54
4,N4-C5-S6-C7 -10°; C5-S6-C7-C8 162°; C11 on C12 equatorial; C18 on C17 axial,6.21